Conformers of CNC[C@@H]1CC[C@H](S(=O)(=O)c2ccc(C)cc2)[C@@H]1N(O)CBr (calculated, isolated molecules, atoms numbered as in the SMILES, hydrogens last, ±0.4 kJ/mol)

conformer: shape | energy above the lowest (kJ/mol)
1: C1-N2-C3-C4 170°; N2-C3-C4-C5 168°; C6-C7-S8-O9 51°; C7-S8-C11-C12 106°; C7-C18-N19-O20 64°; hydrogen bond N2-H···O10 2.26 Å | 0.0
2: C1-N2-C3-C4 -176°; N2-C3-C4-C5 -156°; C6-C7-S8-O9 45°; C7-S8-C11-C12 89°; C7-C18-N19-O20 -172°; hydrogen bond O20-H···N2 1.81 Å | 7.1
3: C1-N2-C3-C4 164°; N2-C3-C4-C5 166°; C6-C7-S8-O9 -61°; C7-S8-C11-C12 -104°; C7-C18-N19-O20 -171°; hydrogen bond O20-H···N2 1.85 Å | 8.9
4: C1-N2-C3-C4 -177°; N2-C3-C4-C5 -63°; C6-C7-S8-O9 -48°; C7-S8-C11-C12 -104°; C7-C18-N19-O20 174° | 9.6
5: C1-N2-C3-C4 59°; N2-C3-C4-C5 -180°; C6-C7-S8-O9 54°; C7-S8-C11-C12 112°; C7-C18-N19-O20 -64°; hydrogen bond O20-H···N2 1.75 Å | 21.7